## Effects of one substituent (calculated, gas phase, 298.15 K, from a machine-learned potential, ±0.5 kcal/mol)

### Bond dissociation enthalpy

substituent,molecule,product,bond dissociation enthalpy (kcal/mol)
cyclopropyl,O=CCC([SiH3])CC1CC1,[CH2]C=O + [SiH3][CH]CC1CC1,77.2
cyano,N#CCC([SiH3])CC=O,N#CC[CH][SiH3] + [CH2]C=O,80.4
4-pyridyl,O=CCC([SiH3])Cc1ccncc1,[CH2]C=O + [SiH3][CH]Cc1ccncc1,79.1
H,CC([SiH3])CC=O,C[CH][SiH3] + [CH2]C=O,77.8
methyl,CCC([SiH3])CC=O,CC[CH][SiH3] + [CH2]C=O,77.8

### Deprotonation enthalpy

substituent,molecule,product,deprotonation enthalpy (kcal/mol)
H,CS(=O)(=O)NCCO,CS(=O)(=O)[N-]CCO,339.9
trifluoromethyl,O=S(=O)(CC(F)(F)F)NCCO,O=S(=O)(CC(F)(F)F)[N-]CCO,331.2
hydroxymethyl,O=S(=O)(CCO)NCCO,O=S(=O)(CCO)[N-]CCO,333.0
cyclopropyl,O=S(=O)(CC1CC1)NCCO,O=S(=O)(CC1CC1)[N-]CCO,340.3
acetoxy,CC(=O)OCS(=O)(=O)NCCO,CC(=O)OCS(=O)(=O)[N-]CCO,336.0

substituent,molecule,product,deprotonation enthalpy (kcal/mol)
benzyl,O=C(O)CNC(=O)NCc1ccccc1,O=C(O)CNC(=O)[N-]Cc1ccccc1,336.8
2-hydroxyethyl,O=C(O)CNC(=O)NCCO,O=C(O)CNC(=O)[N-]CCO,341.2
H,NC(=O)NCC(=O)O,[NH-]C(=O)NCC(=O)O,341.9
propargyl,C#CCNC(=O)NCC(=O)O,C#CC[N-]C(=O)NCC(=O)O,335.3
aminomethyl,NCNC(=O)NCC(=O)O,NC[N-]C(=O)NCC(=O)O,339.7